# Geometry, computed (gas phase, Å, at the energy minimum)

## COC[C@H]1C=C[C@@H](F)C=C1, C8H11FO

Rotational constants (GHz): 3.094, 0.666, 0.620

21
COC[C@H]1C=C[C@@H](F)C=C1 C8H11FO
H -0.4049 0.9801 -1.1926
H 0.0478 0.9529 1.8069
H -0.9800 -3.3160 -0.5638
H 1.5739 3.8963 -0.6817
F -2.8623 -2.0729 0.8466
C -0.1662 0.0076 1.3268
H 0.0627 3.2965 -1.4012
H -1.7326 -0.4699 2.6449
C 0.6330 0.7921 -0.8912
H -1.3960 -2.8888 1.9144
H 1.1992 0.5041 -1.7862
C 0.2612 -1.6203 -0.5094
H 1.6267 2.8589 -2.1237
C -1.1437 -0.7715 1.7886
H 1.7191 -0.4157 0.4544
H 0.7977 -1.9108 -1.4052
O 1.1952 1.9466 -0.3134
C -0.7150 -2.4018 -0.0494
C 1.1062 3.0534 -1.1811
C 0.6731 -0.3352 0.1362
C -1.4952 -2.0856 1.1803

## COC[C@H]1C=C[C@H](F)C=C1, C8H11FO

Rotational constants (GHz): 3.774, 0.641, 0.581

21
COC[C@H]1C=C[C@H](F)C=C1 C8H11FO
H 1.2386 3.6443 0.6837
H 1.6247 3.7839 -1.0459
C 0.9860 3.2893 -0.3201
H -1.3823 -2.5825 1.9072
C 0.6696 -0.3142 0.2497
O 1.2070 1.9030 -0.4396
C 0.2421 -0.7246 -1.1237
H -0.9739 -1.8979 -2.3739
C -0.9366 -2.0277 1.0923
H 0.3133 -0.9137 2.3440
C 0.0028 -1.1119 1.3247
H -0.0583 3.5405 -0.5279
F -1.2691 -3.7449 -0.4773
H 0.6929 1.4466 1.5047
C 0.4238 1.1744 0.4757
H 0.7273 -0.2203 -1.9485
H -0.6409 1.3990 0.3336
C -1.4231 -2.3609 -0.2769
H -2.4992 -2.1873 -0.3531
H 1.7533 -0.4557 0.3313
C -0.6981 -1.6393 -1.3601

## COC[C@H]1C=C[C@@H](O)C=C1, C8H12O2

Rotational constants (GHz): 1.898, 1.150, 0.986

22
COC[C@H]1C=C[C@@H](O)C=C1 C8H12O2
C 0.1555 0.7579 1.3728
H 0.7357 0.4121 2.2370
O 1.0115 0.9458 0.2671
H 1.6074 2.8572 0.8002
H 0.8806 -0.0230 -1.6541
O 0.5360 -0.6127 -2.3375
C -1.7544 0.2239 -0.1218
H -0.3209 1.7091 1.6398
C 2.0296 1.8798 0.5503
H -2.4541 1.0217 0.0978
H 0.3783 -2.9852 -0.7364
H -1.5354 -0.3856 1.9056
C -0.2641 -1.5958 0.7028
H -0.9748 -1.9233 -2.5039
H -2.2108 0.1842 -2.1726
C -1.6236 -0.2343 -1.3656
C -0.5899 -1.2589 -1.7311
H 2.6434 1.9721 -0.3408
C -0.9122 -0.2793 1.0123
H 0.1466 -2.1529 1.5364
C -0.1361 -2.0532 -0.5416
H 2.6518 1.5405 1.3835

## COC[C@H]1C=C[C@@H](S(C)(=O)=O)C=C1, C9H14O3S

Rotational constants (GHz): 1.201, 0.495, 0.442

27
COC[C@H]1C=C[C@@H](S(C)(=O)=O)C=C1 C9H14O3S
C -0.4283 -1.7613 0.0187
C -1.4975 -1.2960 1.0022
H -0.5745 -2.8455 -0.0690
C 0.9477 -1.5128 0.5572
S 1.9168 1.6309 -1.2868
C -2.3559 0.5826 2.0781
H -1.3692 -1.8113 1.9628
O 3.2098 1.8246 -0.6938
C 0.2889 -0.4314 -1.9761
H -2.2055 1.6545 2.1694
H 2.8566 -0.6527 0.3676
H 0.8383 1.7140 0.8063
C 1.6371 -0.1496 -1.3965
H -3.3671 0.3911 1.7067
H 0.8541 3.2740 -0.0784
H 0.0833 -0.0129 -2.9519
C 0.6924 2.2010 -0.1529
C -0.6320 -1.1477 -1.3332
O 1.6348 2.1879 -2.5795
H -2.4935 -1.5479 0.6158
H 2.4271 -0.4160 -2.1079
H -0.2942 1.9780 -0.5466
H 1.1806 -1.9545 1.5192
H -2.2502 0.1189 3.0633
C 1.8797 -0.7986 -0.0724
O -1.3846 0.0952 1.1803
H -1.5947 -1.3145 -1.8025